## Enthalpies of isomers (computed, isolated molecules, 298.15 K)

### C12H13NOSi (±0.7 kcal/mol)

isomer,enthalpy above the lowest of these (kcal/mol)
c1ccc([SiH2]OCc2ccncc2)cc1,0.0
N#Cc1ccc([C@@H]2CC[C@H]([SiH3])C2=O)cc1,23.7
COc1ccc(-c2ncccc2[SiH3])cc1,32.3
c1ccc(OC[SiH2]c2ccncc2)cc1,33.7

### C13H23NO2 (±0.3 kcal/mol)

isomer,enthalpy above the lowest of these (kcal/mol)
C[C@@H]1CC[C@H]1NC(=O)[C@@H]1CCCCCCO1,0.0
C[C@@H]1CC[C@H]1NC(=O)[C@H]1CCCCCCO1,0.2
C[C@@H]1CC[C@@H]1NC(=O)[C@H]1CCCCCCO1,1.8
C[C@@H]1CC[C@@H]1NC(=O)[C@@H]1CCCCCCO1,3.0

### C7H15NO2 (±0.2 kcal/mol)

isomer,enthalpy above the lowest of these (kcal/mol)
CO/C(CC(C)C)=N/CO,0.0
CO/C(CC(C)C)=N\CO,3.9

### C11H19F3O (±0.7 kcal/mol)

isomer,enthalpy above the lowest of these (kcal/mol)
CC(C)(C)[C@H]1CC[C@H](OC(F)(F)F)CC1,0.0
CC[C@@H]1CCCCC[C@@H](OC(F)(F)F)C1,11.3

### C12H16O (±0.2 kcal/mol)

isomer,enthalpy above the lowest of these (kcal/mol)
CCC/C(O)=C/c1ccc(C)cc1,0.0
CCC/C(O)=C\c1ccc(C)cc1,2.1

### C12H11F3O (±0.3 kcal/mol)

isomer,enthalpy above the lowest of these (kcal/mol)
O=C(/C=C/CC(F)(F)F)Cc1ccccc1,0.0
O=C(/C=C\CC(F)(F)F)Cc1ccccc1,0.6

### C16H22O (±0.3 kcal/mol)

isomer,enthalpy above the lowest of these (kcal/mol)
c1ccc(CC[C@@]23CCCC[C@@H]2CCO3)cc1,0.0
c1ccc(CC[C@@]23CCCC[C@H]2CCO3)cc1,3.5

### C7H14O3S (±0.2 kcal/mol)

isomer,enthalpy above the lowest of these (kcal/mol)
C=C(C)C[C@@](O)(OC)[S@@](C)=O,0.0
C=C(C)C[C@@](O)(OC)[S@](C)=O,1.0